Computed proton affinities (gas phase, 298.15 K, from a machine-learned potential, ±2 kJ/mol)

NCCCCCCN

ion formed,atom,proton affinity (kJ/mol)
NCCCCCC[NH3+],N,993.4

NCCCCC[N+](=O)[O-]

ion formed,atom,proton affinity (kJ/mol)
[NH3+]CCCCC[N+](=O)[O-],N,949.6

NCCCCN[N+](=O)[O-]

ion formed,atom,proton affinity (kJ/mol)
[NH3+]CCCCN[N+](=O)[O-],N,930.2

O=C(O)CCCCCO

ion formed,atom,proton affinity (kJ/mol)
OCCCCCC(O)=[OH+],O,894.8
O=C(O)CCCCC[OH2+],O,889.4

O=C(O)CCCCS

ion formed,atom,proton affinity (kJ/mol)
OC(=[OH+])CCCCS,O,851.4
O=C(O)CCCC[SH2+],S,829.6

O=CCCCCC1CC1

ion formed,atom,proton affinity (kJ/mol)
[OH+]=CCCCCC1CC1,O,798.9